# Heats of reaction, calculated (isolated molecules, 298.15 K, ±2 kJ/mol)

reaction	reaction enthalpy (kJ/mol)	ΔG (kJ/mol)
CCCOCN + methane (C) ⇌ propane (CCC) + COCN	23	18
CCCOCN + methane (C) ⇌ ethane (CC) + CCOCN	11	8